Distorted molecules, calculated positions (Å), relaxed positions (Å), forces (eV/Å, ±0.009) and work on the way back, half of force times distance (eV). Atoms in the order of the SMILES, hydrogens last

## COC/N=C\C=C\N

atom x y z x0 y0 z0 Fx Fy Fz work
C1 1.31 -1.18 -3.04 1.24 -1.24 -3.05 -4.99 -1.24 2.47 0.20
O2 1.52 -1.57 -1.68 1.57 -1.64 -1.74 2.24 -3.21 -3.89 0.29
C3 1.01 -0.83 -0.74 1.01 -0.80 -0.77 -1.12 3.27 0.78 0.04
N4 -0.47 -0.89 -0.75 -0.43 -0.87 -0.78 2.43 -1.23 -1.65 0.06
C5 -1.07 -0.30 0.15 -1.06 -0.24 0.14 1.15 3.06 3.51 0.08
C6 -0.46 0.59 1.30 -0.52 0.56 1.22 -4.60 -2.03 -2.66 0.27
C7 -1.37 1.16 2.10 -1.35 1.14 2.10 3.67 0.98 2.23 0.03
N8 -1.00 1.93 3.22 -0.99 1.98 3.13 6.17 -1.44 -7.29 0.32
H9 1.77 -1.84 -3.67 1.73 -1.92 -3.73 1.65 -1.73 -1.32 0.08
H10 1.56 -0.20 -3.22 1.59 -0.22 -3.24 0.87 2.57 -0.31 -0.01
H11 0.16 -1.31 -3.26 0.16 -1.27 -3.21 1.93 0.46 0.27 0.02
H12 1.46 -1.20 0.17 1.42 -1.14 0.18 -0.27 -0.09 0.82 0.01
H13 1.42 0.22 -0.93 1.33 0.24 -0.95 -1.03 -0.38 0.70 0.04
H14 -2.11 -0.35 0.15 -2.15 -0.31 0.11 -1.77 -0.01 0.15 0.03
H15 0.55 0.63 1.35 0.55 0.69 1.31 2.68 0.40 0.54 0.00
H16 -2.38 1.05 1.99 -2.42 1.01 1.99 -2.26 -0.37 -0.48 0.05
H17 -1.57 2.05 3.88 -1.64 2.08 3.88 -5.49 1.16 6.30 0.21
H18 0.00 2.00 3.44 -0.02 1.97 3.41 -1.26 -0.15 -0.16 0.02

Sum of the work: 1.72 eV. Energy above the relaxed shape: 1.69 eV

## O=C1N[C@@H](C(F)(F)F)[C@H]1c1ccccc1

atom x y z x0 y0 z0 Fx Fy Fz work
O1 -1.06 -1.52 -2.68 -1.06 -1.52 -2.68 0.00 -0.01 -0.03 0.00
C2 -1.31 -1.31 -1.52 -1.31 -1.31 -1.52 0.01 0.04 0.01 0.00
N3 -1.82 -2.09 -0.52 -1.82 -2.09 -0.52 -0.02 -0.03 0.05 0.00
C4 -1.75 -1.08 0.51 -1.75 -1.08 0.51 0.01 -0.01 -0.02 0.00
C5 -0.84 -1.45 1.66 -0.84 -1.45 1.66 0.00 -0.03 -0.01 0.00
F6 0.38 -1.79 1.26 0.38 -1.79 1.26 -0.01 0.01 0.01 0.00
F7 -0.74 -0.45 2.53 -0.74 -0.45 2.53 0.01 0.00 0.00 0.00
F8 -1.35 -2.51 2.31 -1.35 -2.51 2.31 0.01 0.01 0.00 0.00
C9 -1.21 -0.09 -0.58 -1.21 -0.09 -0.58 0.00 0.02 -0.01 0.00
C10 0.10 0.62 -0.42 0.10 0.62 -0.42 -0.04 0.00 0.02 0.00
C11 1.24 0.18 -1.08 1.24 0.18 -1.08 -0.29 -0.79 -0.52 0.00
C12 2.45 0.85 -0.92 2.45 0.85 -0.92 -1.56 -4.05 -2.61 0.00
C13 2.33 1.87 -0.12 2.52 1.97 -0.10 10.38 5.77 1.38 1.29
C14 1.38 2.42 0.57 1.38 2.42 0.57 -4.73 0.51 1.75 0.00
C15 0.18 1.75 0.40 0.18 1.75 0.40 -0.92 0.12 0.35 0.00
H16 -2.16 -3.04 -0.51 -2.16 -3.04 -0.51 0.01 0.02 0.00 0.00
H17 -2.71 -0.80 0.95 -2.71 -0.80 0.95 -0.01 0.00 0.00 0.00
H18 -2.00 0.63 -0.83 -2.00 0.63 -0.83 0.01 -0.02 0.01 0.00
H19 1.19 -0.68 -1.73 1.19 -0.68 -1.73 -0.11 -0.07 -0.02 0.00
H20 3.33 0.51 -1.44 3.33 0.51 -1.44 0.04 0.35 0.25 0.00
H21 3.46 2.49 0.03 3.46 2.49 0.03 -3.02 -1.68 -0.40 0.00
H22 1.43 3.29 1.21 1.43 3.29 1.21 0.36 -0.09 -0.17 0.00
H23 -0.71 2.10 0.92 -0.71 2.10 0.92 -0.12 -0.06 -0.02 0.00

Sum of the work: 1.29 eV. Energy above the relaxed shape: 1.41 eV